**Isomers (computed, isolated molecules, 298.15 K)**

C13H12O (±0.01 eV):

isomer: enthalpy above the lowest of these (eV)
C(=C/c1ccco1)/Cc1ccccc1: 0.082
C(=C\c1ccco1)/Cc1ccccc1: 0.000

C14H14N2O (±0.03 eV):

CC(=O)Nc1ncccc1Cc1ccccc1: 0.000
C=C[C@H](N/C=C/c1ccncc1)c1ccco1: 2.738
C[C@](/C=N/O)(c1ccccc1)c1ccccn1: 2.342
Nc1ccc(C[C@H](C=O)c2ccncc2)cc1: 0.887
CCc1cccnc1C(=O)Nc1ccccc1: 0.047
O=Cc1cnccc1CCCc1cccnc1: 1.087
O=CC[C@H](Cc1ccncc1)c1ccncc1: 1.146
NCC(=O)Nc1cccc(-c2ccccc2)c1: 0.016
Nc1ccc(/C=C(\O)Cc2ccncc2)cc1: 0.978
COc1ccc([C@H]2CN2c2ccncc2)cc1: 2.346
Nc1ccc(C/N=C/Oc2ccccc2)cc1: 1.285
CC(C)(C)c1cc(-c2ccc(C#N)cc2)no1: 1.777

C7H9BrO3 (±0.009 eV):

C=C[C@H](Br)OC(=O)C[C@H]1CO1: 0.003
C=C[C@H](Br)OC(=O)C[C@@H]1CO1: 0.000

C15H20 (±0.03 eV):

CC(C)/C=C/[C@H]1C[C@@H]1Cc1ccccc1: 0.000
C#Cc1cccc(C(C)(C)C)c1C(C)C: 0.461

C8H7F3O3 (±0.01 eV):

O=C(O)/C=C/C=C/C=C\OC(F)(F)F: 0.000
O=C(O)/C=C/C=C\C=C\OC(F)(F)F: 0.072
O=C(O)/C=C/C=C\C=C/OC(F)(F)F: 0.059
O=C(O)/C=C/C=C/C=C/OC(F)(F)F: 0.009

C11H12O (±0.01 eV):

C=C/C=C(/O)Cc1ccccc1: 0.051
C=C/C=C(\O)Cc1ccccc1: 0.000

C9H8F2O2S (±0.03 eV):

O=C(/C=C/c1cccs1)OCC(F)F: 0.000
O=C(CCC(=O)C(F)F)c1cccs1: 0.030

C6H14O2Si (±0.018 eV):

C=CC[SiH2]OCCOC: 1.204
CC(=O)CO[SiH2]C(C)C: 0.080
[SiH3]COCOCC1CC1: 3.062
OCCO[SiH2]C1CCC1: 1.079
C=CCCO[SiH2]COC: 1.454
CC[SiH2]OCCC(C)=O: 0.000